Bonds broken and formed, computed (gas phase, 298.15 K, bond dissociation enthalpies in kcal/mol, machine-learned potential, ±0.6 kcal/mol)

COC(=O)c1ccnc(C(C)(C)C)c1 + hydrogen chloride, Cl → chloromethane, CCl + COC(=O)c1ccnc(C(C)C)c1; broken C-C in COC(=O)c1ccnc(C(C)(C)C)c1 76.5, Cl-H in hydrogen chloride, Cl 103.0; formed C-Cl in chloromethane, CCl 83.6, C-H in COC(=O)c1ccnc(C(C)C)c1 86.9; ΔH 179.5 - 170.5 = 9.0 kcal/mol